Dissociation curves of hydroxide ([OH-]) and dimethylamine (CNC), O···H, calculated (gas phase, molecules kept rigid in the shapes that they have in contact, zero with the same shapes far apart, ±0.1 kcal/mol):

{"distance_angstrom": 1.23, "energy_kcal_per_mol": -10.2}
{"distance_angstrom": 1.43, "energy_kcal_per_mol": -19.3}
{"distance_angstrom": 1.63, "energy_kcal_per_mol": -21.3}
{"distance_angstrom": 1.83, "energy_kcal_per_mol": -20.3}
{"distance_angstrom": 2.03, "energy_kcal_per_mol": -18.2}
{"distance_angstrom": 2.33, "energy_kcal_per_mol": -14.6}
{"distance_angstrom": 2.63, "energy_kcal_per_mol": -11.6}
{"distance_angstrom": 3.13, "energy_kcal_per_mol": -7.9}
{"distance_angstrom": 3.63, "energy_kcal_per_mol": -5.5}
{"distance_angstrom": 4.63, "energy_kcal_per_mol": -3.0}
{"distance_angstrom": 5.63, "energy_kcal_per_mol": -1.8}
{"distance_angstrom": 7.63, "energy_kcal_per_mol": -0.9}